Computed conformers (isolated molecules, atoms numbered as in the SMILES, hydrogens last, machine-learned potential, ±0.1 kcal/mol)

C=C[C@H]1CC[C@H](N[C@H]2C[C@H](C#N)CCC[C@@H]2C(C)(C)C)[C@H](F)N1

conformer	shape	energy above the lowest (kcal/mol)
1	C1-C2-C3-C4 120°; C5-C6-N7-C8 174°; C6-N7-C8-C9 91°; C15-C16-C17-C18 -174°; C2 on C3 equatorial; N7 on C6 equatorial; F22 on C21 axial	0.00
2	C1-C2-C3-C4 -110°; C5-C6-N7-C8 51°; C6-N7-C8-C9 60°; C15-C16-C17-C18 -76°; C2 on C3 equatorial; N7 on C6 equatorial; F22 on C21 axial	5.02
3	C1-C2-C3-C4 -110°; C5-C6-N7-C8 54°; C6-N7-C8-C9 61°; C15-C16-C17-C18 160°; C2 on C3 equatorial; N7 on C6 equatorial; F22 on C21 axial	5.09
4	C1-C2-C3-C4 120°; C5-C6-N7-C8 98°; C6-N7-C8-C9 79°; C15-C16-C17-C18 59°; C2 on C3 equatorial; N7 on C6 equatorial; F22 on C21 axial	5.41
5	C1-C2-C3-C4 -109°; C5-C6-N7-C8 91°; C6-N7-C8-C9 80°; C15-C16-C17-C18 -61°; C2 on C3 equatorial; N7 on C6 equatorial; F22 on C21 axial	5.81

C=C[C@H]1CC[C@H](N[C@H]2C[C@@H](C#N)CCC[C@H]2C(C)(C)C)[C@@H](F)N1

conformer	shape	energy above the lowest (kcal/mol)
1	C1-C2-C3-C4 19°; C5-C6-N7-C8 66°; C6-N7-C8-C9 52°; C15-C16-C17-C18 175°	0.00
2	C1-C2-C3-C4 -132°; C5-C6-N7-C8 -95°; C6-N7-C8-C9 70°; C15-C16-C17-C18 67°; C2 on C3 equatorial; N7 on C6 equatorial; F22 on C21 equatorial	0.00
3	C1-C2-C3-C4 113°; C5-C6-N7-C8 63°; C6-N7-C8-C9 66°; C15-C16-C17-C18 -166°; C2 on C3 equatorial; N7 on C6 equatorial; F22 on C21 equatorial	0.47
4	C1-C2-C3-C4 -112°; C5-C6-N7-C8 72°; C6-N7-C8-C9 54°; C15-C16-C17-C18 52°	0.57
5	C1-C2-C3-C4 -111°; C5-C6-N7-C8 174°; C6-N7-C8-C9 91°; C15-C16-C17-C18 -70°	3.12

C=C[C@H]1CC[C@H](N[C@@H]2C[C@H](C#N)CCC[C@@H]2C(C)(C)C)[C@@H](F)N1

conformer	shape	energy above the lowest (kcal/mol)
1	C1-C2-C3-C4 -110°; C5-C6-N7-C8 154°; C6-N7-C8-C9 -57°; C15-C16-C17-C18 -172°; C2 on C3 equatorial; N7 on C6 equatorial; F22 on C21 equatorial	0.00
2	C1-C2-C3-C4 -108°; C5-C6-N7-C8 164°; C6-N7-C8-C9 -76°; C15-C16-C17-C18 44°	0.34
3	C1-C2-C3-C4 8°; C5-C6-N7-C8 157°; C6-N7-C8-C9 -56°; C15-C16-C17-C18 -169°; C2 on C3 equatorial; N7 on C6 equatorial; F22 on C21 equatorial	1.47
4	C1-C2-C3-C4 -126°; C5-C6-N7-C8 154°; C6-N7-C8-C9 -80°; C15-C16-C17-C18 -41°; C2 on C3 axial; N7 on C6 axial; F22 on C21 axial	1.52
5	C1-C2-C3-C4 -132°; C5-C6-N7-C8 61°; C6-N7-C8-C9 -179°; C15-C16-C17-C18 80°; C2 on C3 equatorial; N7 on C6 equatorial; F22 on C21 equatorial	2.12